Calculated electron affinities of radicals (isolated molecules, 298.15 K, machine-learned potential, ±2 kJ/mol)

{"radical": "FC(F)(F)C1CCC([S])CC1", "anion": "FC(F)(F)C1CCC([S-])CC1", "electron_affinity_kj_per_mol": 229.0}